Enthalpies of isomers of C7H10O2S (computed, gas phase, 298.15 K, ±1.9 kJ/mol)

isomer                     relative enthalpy (kJ/mol)
C[S@@](=O)/C(=C\C=O)C1CC1  253
COC(=O)[C@@H]1CCC=C1S      35
CC(=O)O/C(=C\S)C1CC1       124
C=C(C)C1=CCCS1(=O)=O       125
CS[C@@H]1CCC=C1C(=O)O      0